Bonds broken and formed (calculated, gas phase, 298.15 K, bond dissociation enthalpies in kJ/mol, machine-learned potential, ±1.8 kJ/mol):

OCCC1=CC1 + N (ammonia) -> NCCO (ethanolamine) + C1=CC1; broken C-C in OCCC1=CC1 428.0, N-H in N (ammonia) 448.6; formed C-N in NCCO (ethanolamine) 368.7, C-H in C1=CC1 456.3; ΔH 876.6 - 825.0 = 51.6 kJ/mol